Bond strengths, calculated (isolated molecules, 298.15 K, machine-learned potential, ±2 kJ/mol):

**C#CCNS(=O)(=O)CS**

bond: radicals formed; bond dissociation enthalpy (kJ/mol)
- C-H: [C]#CCNS(=O)(=O)CS + hydrogen atom, [H]; 559
- C-C: [C]#C + [CH2]NS(=O)(=O)CS; 497
- N-H: C#CC[N]S(=O)(=O)CS + hydrogen atom, [H]; 436
- C-H: C#CCNS(=O)(=O)[CH]S + hydrogen atom, [H]; 391
- S-H: C#CCNS(=O)(=O)C[S] + hydrogen atom, [H]; 371
- C-H: C#C[CH]NS(=O)(=O)CS + hydrogen atom, [H]; 356
- C-N: C#C[CH2] + [NH]S(=O)(=O)CS; 326
- C-S: C#CCNS([CH2])(=O)=O + sulfanyl radical, [SH]; 323
- N-S: C#CC[NH] + O=[S](=O)CS; 322
- C-S: C#CCN[S](=O)=O + [CH2]S; 288

**C#CCNS(=O)(=O)CSC**

- C-H: [C]#CCNS(=O)(=O)CSC + hydrogen atom, [H]; 559
- C-C: [C]#C + [CH2]NS(=O)(=O)CSC; 497
- N-H: C#CC[N]S(=O)(=O)CSC + hydrogen atom, [H]; 436
- C-H: C#CCNS(=O)(=O)CS[CH2] + hydrogen atom, [H]; 407
- C-H: C#CCNS(=O)(=O)[CH]SC + hydrogen atom, [H]; 394
- C-H: C#C[CH]NS(=O)(=O)CSC + hydrogen atom, [H]; 355
- C-N: C#C[CH2] + CSCS([NH])(=O)=O; 332
- C-S: C#CCNS([CH2])(=O)=O + C[S]; 320
- C-S: C#CCNS(=O)(=O)C[S] + methyl radical, [CH3]; 318
- N-S: C#CC[NH] + CSC[S](=O)=O; 318
- C-S: C#CCN[S](=O)=O + [CH2]SC; 286

**C#CCNS(=O)(=O)Cc1ccccc1**

- C-H: [C]#CCNS(=O)(=O)Cc1ccccc1 + hydrogen atom, [H]; 560
- C-C: [C]#C + [CH2]NS(=O)(=O)Cc1ccccc1; 498
- C-H: C#CCNS(=O)(=O)Cc1[c]cccc1 + hydrogen atom, [H]; 474
- C-H: C#CCNS(=O)(=O)Cc1cc[c]cc1 + hydrogen atom, [H]; 473
- C-H: C#CCNS(=O)(=O)Cc1c[c]ccc1 + hydrogen atom, [H]; 473
- C-C: C#CCNS([CH2])(=O)=O + phenyl radical, [c]1ccccc1; 443
- N-H: C#CC[N]S(=O)(=O)Cc1ccccc1 + hydrogen atom, [H]; 428
- C-H: C#CCNS(=O)(=O)[CH]c1ccccc1 + hydrogen atom, [H]; 383
- C-H: C#C[CH]NS(=O)(=O)Cc1ccccc1 + hydrogen atom, [H]; 348
- C-N: C#C[CH2] + [NH]S(=O)(=O)Cc1ccccc1; 319
- N-S: C#CC[NH] + O=[S](=O)Cc1ccccc1; 314
- C-S: C#CCN[S](=O)=O + benzyl radical, [CH2]c1ccccc1; 266